**Calculated reaction enthalpies from bond strengths (gas phase, 298.15 K, bond dissociation enthalpies in kJ/mol, from a machine-learned potential, ±2 kJ/mol)**

Nc1cccc(OCC=O)c1 + CCl (chloromethane) -> CC(=O)COc1cccc(N)c1 + Cl (hydrogen chloride); broken C-H in Nc1cccc(OCC=O)c1 377, C-Cl in CCl (chloromethane) 350; formed C-C in CC(=O)COc1cccc(N)c1 362, H-Cl in Cl (hydrogen chloride) 431; ΔH 727 - 793 = -66 kJ/mol